## Calculated enthalpies of isomers (gas phase, 298.15 K)

### C5H9NO2 (±0.8 kJ/mol)

isomer: ΔH relative to the lowest isomer listed (kJ/mol)
- CC(=O)C[N@]1C[C@@H]1O: 0
- CC(=O)C[N@]1C[C@H]1O: 1

### C12H14F3N3O4S (±1.4 kJ/mol)

- O=C(O[C@]12CNCCC[C@@H]1CCS2)c1noc(OC(F)(F)F)n1: 0
- O=C(O[C@]12CNCCC[C@H]1CCS2)c1noc(OC(F)(F)F)n1: 3

### C15H19N7OS (±1.4 kJ/mol)

- c1cn(CC[C@H]2CCCc3[nH]ncc3[C@H]2COc2cnns2)nn1: 0
- c1cn(CC[C@H]2CCCc3[nH]ncc3[C@@H]2COc2cnns2)nn1: 6

### C9H13F5 (±1 kJ/mol)

- C[C@H]1CC[C@H](C(F)F)C[C@@H]1C(F)(F)F: 0
- C[C@H]1CC[C@@H](C(F)F)C[C@H]1C(F)(F)F: 4
- C[C@H]1CC[C@@H](C(F)F)C[C@@H]1C(F)(F)F: 6
- C[C@H]1CC[C@H](C(F)F)C[C@H]1C(F)(F)F: 8

### C8H16SSi (±0.8 kJ/mol)

- C=C[C@H]([SiH3])C[C@@H](C=C)SC: 0
- C=C[C@H]([SiH3])C[C@H](C=C)SC: 5

### C2H5ClO2S (±0.7 kJ/mol)

- C[S@](=O)[C@@H](O)Cl: 0
- C[S@](=O)[C@H](O)Cl: 8

### C11H13BO3 (±1 kJ/mol)

- Cc1ccc([C@H](C=O)/C=C\B(O)O)cc1: 0
- Cc1ccc([C@H](C=O)/C=C/B(O)O)cc1: 7

### C8H9N3O2S (±3 kJ/mol)

- CS(=O)(=O)c1ccc2nc(N)[nH]c2c1: 0
- CS(=O)(=O)c1nc2ccc(N)cc2[nH]1: 40
- COC(=O)[C@H]1CSc2ncnnc2C1: 119
- C=CNS(=O)(=O)c1cnc(C=C)cn1: 219